A distorted molecule: calculated positions (Å) and forces (kJ/mol/Å, ±0.9); atoms in the order of the SMILES, hydrogens last

Nc1ccc(/C=C/C(C=O)C=O)cc1

Energy above the relaxed shape: 694.6 kJ/mol

25
positions, forces
N -0.746 2.618 -3.913 372.1 547.4 460.4
C -0.497 2.050 -2.661 -152.0 -453.1 -273.2
C 0.089 2.610 -1.630 201.2 157.0 491.7
C 0.333 1.806 -0.332 -377.7 -163.0 -687.8
C -0.164 0.476 -0.298 257.0 355.0 -80.1
C 0.307 -0.137 0.915 -1422.6 -1582.8 -1380.8
C -0.204 -1.493 1.152 400.6 445.0 466.1
C 0.130 -2.310 2.610 319.8 558.3 -415.3
C 0.143 -1.205 3.559 316.3 258.2 491.3
O 1.173 -0.843 4.276 -334.4 -144.2 -313.6
C 1.498 -2.930 2.219 -115.9 735.3 203.2
O 1.523 -4.054 2.242 142.3 -837.0 -75.6
C -0.676 -0.089 -1.554 151.4 -744.4 835.6
C -0.815 0.511 -2.626 -126.8 645.3 -740.2
H -0.814 3.698 -3.746 -26.3 -285.3 -134.0
H -1.339 2.160 -4.452 -333.8 -177.5 -276.5
H 0.401 3.714 -1.600 -52.0 -170.1 -25.9
H 0.696 2.234 0.483 168.2 183.5 309.6
H 0.750 0.254 1.483 1074.1 971.2 1375.8
H -0.724 -2.111 0.569 -200.8 -163.6 -265.0
H -0.687 -2.846 2.804 -258.0 -297.2 45.3
H -0.792 -0.625 3.874 68.6 -97.1 -101.0
H 2.413 -2.239 2.070 -127.3 -53.3 -10.5
H -0.740 -1.288 -1.440 -35.0 269.1 -67.2
H -1.248 0.093 -3.606 90.9 43.1 167.7